**Tautomeric equilibria, calculated (gas phase, 298.15 K, machine-learned potential, ±2 kJ/mol)**

| tautomer A | tautomer B | ΔH (A to B) (kJ/mol) | ΔG (A to B) (kJ/mol) |
| --- | --- | --- | --- |
| COC(O)=CN=C(O)NCC(C)C | COC(=O)CNC(=O)NCC(C)C | -159 | -158 |
| COC(=O)CNC(O)=NCC(C)C | COC(=O)CNC(=O)NCC(C)C | -70 | -71 |
| COC(O)=CNC(O)=NCC(C)C | COC(=O)CNC(=O)NCC(C)C | -159 | -161 |
| COC(O)=CNC(=O)NCC(C)C | COC(=O)CNC(=O)NCC(C)C | -94 | -96 |
| COC(=O)CNC(O)=NCC(=N)O | COC(=O)CNC(=O)NCC(N)=O | -120 | -122 |
| COC(=O)CN=C(O)NCC(=N)O | COC(=O)CNC(=O)NCC(N)=O | -114 | -117 |
| COC(O)=CN=C(O)NCC(=N)O | COC(=O)CNC(=O)NCC(N)=O | -211 | -213 |
| COC(=O)CNC(=O)NC=C(N)O | COC(=O)CNC(=O)NCC(N)=O | -91 | -93 |
| COC(O)=CNC(O)=NCC=O | COC(=O)CNC(=O)NCC=O | -153 | -158 |
| COC(=O)CNC(O)=NCC=O | COC(=O)CNC(=O)NCC=O | -67 | -68 |
| COC(O)=CN=C(O)NC=CO | COC(=O)CNC(=O)NCC=O | -176 | -179 |
| COC(O)=CNC(=O)NC=CO | COC(=O)CNC(=O)NCC=O | -132 | -126 |
| COC(O)=CNC(=O)NCCO | COC(=O)CNC(=O)NCCO | -94 | -95 |
| COC(=O)CN=C(O)NCCO | COC(=O)CNC(=O)NCCO | -63 | -66 |
| COC(=O)CNC(O)=NCCO | COC(=O)CNC(=O)NCCO | -57 | -60 |
| COC(O)=CN=C(O)NCCO | COC(=O)CNC(=O)NCCO | -153 | -158 |
| COC(=O)CN=C(O)NCCl | COC(=O)CNC(=O)NCCl | -59 | -64 |
| COC(=O)CNC(O)=NCCl | COC(=O)CNC(=O)NCCl | -60 | -61 |
| COC(O)=CN=C(O)NCCl | COC(=O)CNC(=O)NCCl | -157 | -158 |
| COC(O)=CNC(=O)NCCl | COC(=O)CNC(=O)NCCl | -98 | -100 |
| COC(=O)CNC(O)=NCN | COC(=O)CNC(=O)NCN | -56 | -60 |
| COC(O)=CNC(=O)NCN | COC(=O)CNC(=O)NCN | -105 | -105 |
| COC(=O)CN=C(O)NCN | COC(=O)CNC(=O)NCN | -58 | -63 |
| COC(O)=CN=C(O)NCN | COC(=O)CNC(=O)NCN | -160 | -160 |
| COC(=O)CNC(O)=NCN(C)C | COC(=O)CNC(=O)NCN(C)C | -54 | -54 |
| COC(O)=CN=C(O)NCN(C)C | COC(=O)CNC(=O)NCN(C)C | -155 | -156 |
| COC(=O)CN=C(O)NCN(C)C | COC(=O)CNC(=O)NCN(C)C | -74 | -76 |
| COC(O)=CNC(=O)NCN(C)C | COC(=O)CNC(=O)NCN(C)C | -101 | -101 |
| COC(O)=CN=C(O)NCNC(C)=O | COC(=O)CNC(=O)NCNC(C)=O | -175 | -166 |
| COC(O)=CNC(O)=NCNC(C)=O | COC(=O)CNC(=O)NCNC(C)=O | -179 | -176 |
| COC(=O)CNC(O)=NCN=C(C)O | COC(=O)CNC(=O)NCNC(C)=O | -118 | -119 |
| COC(O)=CNC(=O)NCNC(C)=O | COC(=O)CNC(=O)NCNC(C)=O | -100 | -99 |
| COC(=O)CN=C(O)NCS | COC(=O)CNC(=O)NCS | -56 | -60 |
| COC(O)=CNC(=O)NCS | COC(=O)CNC(=O)NCS | -96 | -97 |
| COC(O)=CNC(O)=NCS | COC(=O)CNC(=O)NCS | -151 | -154 |
| COC(=O)CNC(O)=NCS | COC(=O)CNC(=O)NCS | -65 | -66 |
| COC(=O)CN=C(O)NCSC | COC(=O)CNC(=O)NCSC | -66 | -68 |
| COC(O)=CN=C(O)NCSC | COC(=O)CNC(=O)NCSC | -164 | -165 |
| COC(O)=CNC(O)=NCSC | COC(=O)CNC(=O)NCSC | -167 | -165 |
| COC(=O)CNC(O)=NCSC | COC(=O)CNC(=O)NCSC | -62 | -63 |
| COC(=O)CN=C(O)NC=[N+]([O-])O | COC(=O)CNC(=O)NC[N+](=O)[O-] | -117 | -120 |
| COC(O)=CN=C(O)NC=[N+]([O-])O | COC(=O)CNC(=O)NC[N+](=O)[O-] | -205 | -206 |
| COC(O)=CNC(=O)NC[N+](=O)[O-] | COC(=O)CNC(=O)NC[N+](=O)[O-] | -100 | -103 |
| COC(O)=CN=C(O)NC[N+](=O)[O-] | COC(=O)CNC(=O)NC[N+](=O)[O-] | -159 | -164 |
| COCN=C(O)NCC(C)C | COCNC(=O)NCC(C)C | -61 | -62 |
| COCNC(O)=NCC(C)C | COCNC(=O)NCC(C)C | -75 | -76 |